## Computed tautomeric equilibria (isolated molecules, 298.15 K, machine-learned potential, ±0.015 eV)

tautomer A         tautomer B     ΔH (A to B) (eV)  ΔG (A to B) (eV)
O=c1nn[nH]n1C(F)F  Oc1nnnn1C(F)F  -0.479            -0.476
O=c1[nH]nnn1C(F)F  Oc1nnnn1C(F)F  0.416             0.420
O=c1nn[nH]o1       Oc1nnno1       -0.550            -0.549
O=c1[nH]nno1       Oc1nnno1       0.362             0.366